**Computed geometry (gas phase, Å, at the energy minimum)**

**CC(C)(C)c1ccc(CCl)cc1, C11H15Cl**

27
CC(C)(C)c1ccc(CCl)cc1 C11H15Cl
H -0.0224 0.5907 -2.9014
H 0.9693 -2.2721 -2.6359
H -0.6584 1.7637 -1.0944
H 0.3550 1.7527 4.2685
H -0.3346 3.1229 0.9096
C -0.3169 1.2821 -0.1907
H -2.2443 -1.6206 -0.8415
H -0.8455 -0.8615 -3.4650
C 0.2982 1.4872 2.1389
H -1.4177 -2.7073 -1.9659
C -1.2813 -2.0643 -1.0950
H -1.7007 0.2816 -2.4322
H 1.4659 -2.2450 -0.9433
C -0.0649 -0.0893 -0.1774
H 0.5794 -1.7149 1.0785
H 1.8412 -0.8751 -1.9889
C 0.5039 2.3231 3.3571
C -0.7332 -0.1855 -2.6172
H -0.9668 -2.6897 -0.2605
C 1.0899 -1.6314 -1.7610
C 0.3741 -0.6542 1.0261
H -0.1438 3.1938 3.3618
Cl 2.1870 2.9581 3.4412
C -0.2483 -0.9750 -1.4042
C 0.5537 0.1170 2.1637
C -0.1373 2.0591 0.9500
H 0.8984 -0.3462 3.0794

Rotational constants (GHz): 2.102, 0.353, 0.342

**COc1ccc(C/C(O)=C\[S@](C)=O)cc1, C11H14O3S**

29
COc1ccc(C/C(O)=C\[S@](C)=O)cc1 C11H14O3S
H 1.5940 -1.3558 4.2870
H 2.2469 2.7789 -3.9012
H 0.2985 -0.3075 4.9154
C -0.0272 -0.1805 -2.2096
H -1.9641 -2.9382 2.1879
H 0.4715 1.0176 0.5033
C -0.5094 -1.4370 2.6231
H -2.0840 -0.4814 -1.8108
H -1.4854 1.1052 -1.3412
C -1.0046 -0.4723 0.0420
C -1.4392 -2.0754 1.8042
C -0.0731 0.1530 0.8667
S 0.4717 2.4630 -2.3546
H -0.1963 -2.0310 -1.8183
O -0.3404 -1.9759 3.8585
H 0.8999 0.1938 2.7673
C -1.6810 -1.5920 0.5268
C 1.2127 3.1148 -3.8528
H -2.4195 -2.0846 -0.0944
O 1.3724 2.8574 -1.2401
O 0.2968 -1.4778 -2.4334
C 0.7632 0.7710 -2.7267
C -1.2405 0.0450 -1.3580
H 1.6713 0.5050 -3.2527
H 1.1748 4.1981 -3.7792
H 0.6447 2.7693 -4.7140
H 0.5804 -1.9059 5.6387
C 0.1757 -0.3173 2.1522
C 0.5900 -1.3394 4.7139

Rotational constants (GHz): 1.116, 0.247, 0.217